# Effects of one substituent, calculated (isolated molecules, 298.15 K, ±0.5 kcal/mol)

## Bond dissociation enthalpy

{"substituent": "methylthio", "molecule": "CSCNc1cccc([N+](=O)[O-])c1", "product": "CSCNc1cc[c]c([N+](=O)[O-])c1 + [H]", "bond_dissociation_enthalpy_kcal_per_mol": 116.5}
{"substituent": "fluoro", "molecule": "O=[N+]([O-])c1cccc(NCF)c1", "product": "O=[N+]([O-])c1[c]ccc(NCF)c1 + [H]", "bond_dissociation_enthalpy_kcal_per_mol": 116.5}
{"substituent": "chloro", "molecule": "O=[N+]([O-])c1cccc(NCCl)c1", "product": "O=[N+]([O-])c1[c]ccc(NCCl)c1 + [H]", "bond_dissociation_enthalpy_kcal_per_mol": 116.5}
{"substituent": "cyclopropyl", "molecule": "O=[N+]([O-])c1cccc(NCC2CC2)c1", "product": "O=[N+]([O-])c1[c]ccc(NCC2CC2)c1 + [H]", "bond_dissociation_enthalpy_kcal_per_mol": 116.4}
{"substituent": "nitro", "molecule": "O=[N+]([O-])CNc1cccc([N+](=O)[O-])c1", "product": "O=[N+]([O-])CNc1cc[c]c([N+](=O)[O-])c1 + [H]", "bond_dissociation_enthalpy_kcal_per_mol": 116.7}
{"substituent": "aminomethyl", "molecule": "NCCNc1cccc([N+](=O)[O-])c1", "product": "NCCNc1cc[c]c([N+](=O)[O-])c1 + [H]", "bond_dissociation_enthalpy_kcal_per_mol": 116.4}
{"substituent": "cyano", "molecule": "N#CCNc1cccc([N+](=O)[O-])c1", "product": "N#CCNc1cc[c]c([N+](=O)[O-])c1 + [H]", "bond_dissociation_enthalpy_kcal_per_mol": 116.6}
{"substituent": "acetoxy", "molecule": "CC(=O)OCNc1cccc([N+](=O)[O-])c1", "product": "CC(=O)OCNc1cc[c]c([N+](=O)[O-])c1 + [H]", "bond_dissociation_enthalpy_kcal_per_mol": 116.5}
{"substituent": "methyl", "molecule": "CCNc1cccc([N+](=O)[O-])c1", "product": "CCNc1cc[c]c([N+](=O)[O-])c1 + [H]", "bond_dissociation_enthalpy_kcal_per_mol": 116.5}
{"substituent": "bromo", "molecule": "O=[N+]([O-])c1cccc(NCBr)c1", "product": "O=[N+]([O-])c1[c]ccc(NCBr)c1 + [H]", "bond_dissociation_enthalpy_kcal_per_mol": 116.5}
{"substituent": "methoxycarbonyl", "molecule": "COC(=O)CNc1cccc([N+](=O)[O-])c1", "product": "COC(=O)CNc1cc[c]c([N+](=O)[O-])c1 + [H]", "bond_dissociation_enthalpy_kcal_per_mol": 116.6}
{"substituent": "hydroxymethyl", "molecule": "O=[N+]([O-])c1cccc(NCCO)c1", "product": "O=[N+]([O-])c1[c]ccc(NCCO)c1 + [H]", "bond_dissociation_enthalpy_kcal_per_mol": 116.4}

{"substituent": "methyl", "molecule": "CCC(N)CCc1ccccc1", "product": "[CH2]C + N[CH]CCc1ccccc1", "bond_dissociation_enthalpy_kcal_per_mol": 82.1}
{"substituent": "aminomethyl", "molecule": "NCCC(N)CCc1ccccc1", "product": "[CH2]CN + N[CH]CCc1ccccc1", "bond_dissociation_enthalpy_kcal_per_mol": 83.2}
{"substituent": "cyano", "molecule": "N#CCC(N)CCc1ccccc1", "product": "[CH2]C#N + N[CH]CCc1ccccc1", "bond_dissociation_enthalpy_kcal_per_mol": 77.9}
{"substituent": "cyclopropyl", "molecule": "NC(CCc1ccccc1)CC1CC1", "product": "N[CH]CCc1ccccc1 + [CH2]C1CC1", "bond_dissociation_enthalpy_kcal_per_mol": 80.0}
{"substituent": "fluoro", "molecule": "NC(CF)CCc1ccccc1", "product": "N[CH]CCc1ccccc1 + [CH2]F", "bond_dissociation_enthalpy_kcal_per_mol": 85.6}
{"substituent": "benzyl", "molecule": "NC(CCc1ccccc1)CCc1ccccc1", "product": "N[CH]CCc1ccccc1 + [CH2]Cc1ccccc1", "bond_dissociation_enthalpy_kcal_per_mol": 84.8}
{"substituent": "acetoxy", "molecule": "CC(=O)OCC(N)CCc1ccccc1", "product": "[CH2]OC(C)=O + N[CH]CCc1ccccc1", "bond_dissociation_enthalpy_kcal_per_mol": 83.5}
{"substituent": "ethynyl", "molecule": "C#CCC(N)CCc1ccccc1", "product": "C#C[CH2] + N[CH]CCc1ccccc1", "bond_dissociation_enthalpy_kcal_per_mol": 73.2}
{"substituent": "chloro", "molecule": "NC(CCl)CCc1ccccc1", "product": "N[CH]CCc1ccccc1 + [CH2]Cl", "bond_dissociation_enthalpy_kcal_per_mol": 82.9}
{"substituent": "acetamido", "molecule": "CC(=O)NCC(N)CCc1ccccc1", "product": "[CH2]NC(C)=O + N[CH]CCc1ccccc1", "bond_dissociation_enthalpy_kcal_per_mol": 78.0}
{"substituent": "dimethylamino", "molecule": "CN(C)CC(N)CCc1ccccc1", "product": "[CH2]N(C)C + N[CH]CCc1ccccc1", "bond_dissociation_enthalpy_kcal_per_mol": 75.2}
{"substituent": "acetyl", "molecule": "CC(=O)CC(N)CCc1ccccc1", "product": "[CH2]C(C)=O + N[CH]CCc1ccccc1", "bond_dissociation_enthalpy_kcal_per_mol": 78.1}

## Oxime formation with NO

{"substituent": "hydroxy", "molecule": "CCCC(=O)CO", "product": "CCCC(CO)=NO + O", "reaction_enthalpy_kcal_per_mol": -8.9}
{"substituent": "benzyl", "molecule": "CCCC(=O)CCc1ccccc1", "product": "CCCC(CCc1ccccc1)=NO + O", "reaction_enthalpy_kcal_per_mol": -10.2}
{"substituent": "phenyl", "molecule": "CCCC(=O)Cc1ccccc1", "product": "CCCC(Cc1ccccc1)=NO + O", "reaction_enthalpy_kcal_per_mol": -10.1}
{"substituent": "vinyl", "molecule": "C=CCC(=O)CCC", "product": "C=CCC(CCC)=NO + O", "reaction_enthalpy_kcal_per_mol": -10.8}
{"substituent": "ethyl", "molecule": "CCCC(=O)CCC", "product": "CCCC(CCC)=NO + O", "reaction_enthalpy_kcal_per_mol": -9.9}
{"substituent": "fluoro", "molecule": "CCCC(=O)CF", "product": "CCCC(CF)=NO + O", "reaction_enthalpy_kcal_per_mol": -10.8}
{"substituent": "acetamido", "molecule": "CCCC(=O)CNC(C)=O", "product": "CCCC(CNC(C)=O)=NO + O", "reaction_enthalpy_kcal_per_mol": -9.4}
{"substituent": "isopropyl", "molecule": "CCCC(=O)CC(C)C", "product": "CCCC(CC(C)C)=NO + O", "reaction_enthalpy_kcal_per_mol": -9.8}
{"substituent": "methylsulfonyl", "molecule": "CCCC(=O)CS(C)(=O)=O", "product": "CCCC(CS(C)(=O)=O)=NO + O", "reaction_enthalpy_kcal_per_mol": -11.3}
{"substituent": "nitro", "molecule": "CCCC(=O)C[N+](=O)[O-]", "product": "CCCC(C[N+](=O)[O-])=NO + O", "reaction_enthalpy_kcal_per_mol": -11.7}
{"substituent": "methoxy", "molecule": "CCCC(=O)COC", "product": "CCCC(COC)=NO + O", "reaction_enthalpy_kcal_per_mol": -11.1}
{"substituent": "carbamoyl", "molecule": "CCCC(=O)CC(N)=O", "product": "CCCC(CC(N)=O)=NO + O", "reaction_enthalpy_kcal_per_mol": -11.0}